Bonds broken and formed, computed (gas phase, 298.15 K, bond dissociation enthalpies in kcal/mol, ±0.6 kcal/mol):

Sc1cccc(-c2ccccc2)c1 + bromine (BrBr) -> bromobenzene (Brc1ccccc1) + Sc1cccc(Br)c1; broken C-C in Sc1cccc(-c2ccccc2)c1 117.9, Br-Br in bromine (BrBr) 46.0; formed C-Br in bromobenzene (Brc1ccccc1) 82.1, C-Br in Sc1cccc(Br)c1 81.8; ΔH 163.9 - 163.9 = 0.0 kcal/mol